Bonds broken and formed (computed, isolated molecules, 298.15 K, bond dissociation enthalpies in kJ/mol, ±2 kJ/mol)

CCCNC(=O)C(N)O + BrBr → Br + CC(Br)CNC(=O)C(N)O: ΔH -60.7 kJ/mol
  broken: H-C in CCCNC(=O)C(N)O 415.4, Br-Br in BrBr 192.5
  formed: H-Br in Br 364.7, C-Br in CC(Br)CNC(=O)C(N)O 303.9

CCCNC(=O)C(N)S + ClCl → CCCNC(=O)C(N)(S)Cl + Cl: ΔH -116.7 kJ/mol
  broken: C-H in CCCNC(=O)C(N)S 334.9, Cl-Cl in ClCl 242.0
  formed: C-Cl in CCCNC(=O)C(N)(S)Cl 262.5, H-Cl in Cl 431.1

CCCNC(=O)C(N)S(C)(=O)=O + [H][H] → CS(=O)(=O)CN + CCCNC=O: ΔH 0.6 kJ/mol
  broken: C-C in CCCNC(=O)C(N)S(C)(=O)=O 335.1, H-H in [H][H] 435.4
  formed: C-H in CS(=O)(=O)CN 376.3, C-H in CCCNC=O 393.6

CCCNC(=O)CN + F → CF + CCNC(=O)CN: ΔH 58.9 kJ/mol
  broken: C-C in CCCNC(=O)CN 377.8, F-H in F 570.3
  formed: C-F in CF 461.5, C-H in CCNC(=O)CN 427.7

CCNC(=O)C(N)C#N + Br → CCBr + N#CC(N)C(N)=O: ΔH 2.0 kJ/mol
  broken: C-N in CCNC(=O)C(N)C#N 413.3, Br-H in Br 364.7
  formed: C-Br in CCBr 296.5, N-H in N#CC(N)C(N)=O 479.5

CCNC(=O)C(N)C(=O)O + F → NC(C(=O)O)C(=O)NCCF + [H][H]: ΔH 88.9 kJ/mol
  broken: C-H in CCNC(=O)C(N)C(=O)O 428.9, F-H in F 570.3
  formed: C-F in NC(C(=O)O)C(=O)NCCF 474.9, H-H in [H][H] 435.4